# Calculated geometry (gas phase, Å, at the energy minimum)

## Cc1ccc([C@H]2C(=O)NC(=O)[C@H]2[C@@H]2CO2)cc1, C13H13NO3

30
Cc1ccc([C@H]2C(=O)NC(=O)[C@H]2[C@@H]2CO2)cc1
C -2.96 3.22 0.24
C -2.17 1.96 0.08
C -2.07 1.04 1.12
C -1.36 -0.14 0.97
C -0.72 -0.44 -0.24
C 0.10 -1.70 -0.34
C 0.26 -2.14 -1.79
O -0.58 -2.57 -2.53
N 1.58 -1.91 -2.15
C 2.39 -1.48 -1.12
O 3.54 -1.15 -1.22
C 1.56 -1.54 0.16
C 1.84 -0.40 1.08
C 2.90 -0.50 2.08
O 1.52 -0.64 2.45
C -0.82 0.48 -1.28
C -1.53 1.66 -1.12
H -3.99 3.08 -0.09
H -2.54 4.04 -0.35
H -2.99 3.54 1.28
H -2.55 1.25 2.07
H -1.28 -0.84 1.80
H -0.41 -2.50 0.20
H 1.92 -2.05 -3.09
H 1.87 -2.46 0.67
H 1.56 0.58 0.73
H 3.38 0.40 2.44
H 3.48 -1.41 2.13
H -0.35 0.27 -2.23
H -1.59 2.36 -1.94

Rotational constants (GHz): 0.685, 0.369, 0.284

## Cc1ccc([C@H]2C(=O)NC(=O)[C@H]2C=O)cc1, C12H11NO3

27
Cc1ccc([C@H]2C(=O)NC(=O)[C@H]2C=O)cc1
C -1.23 0.75 -3.87
C -0.93 0.61 -2.41
C -0.55 1.72 -1.65
C -0.29 1.59 -0.29
C -0.40 0.36 0.35
C -0.04 0.25 1.81
C -0.79 -0.89 2.48
O -1.97 -0.96 2.71
N 0.13 -1.89 2.77
C 1.44 -1.56 2.48
O 2.39 -2.30 2.56
C 1.46 -0.10 2.05
C 2.37 0.13 0.87
O 3.12 1.07 0.80
C -0.79 -0.75 -0.41
C -1.04 -0.62 -1.77
H -2.29 0.96 -4.03
H -0.99 -0.16 -4.42
H -0.67 1.57 -4.32
H -0.44 2.68 -2.13
H 0.02 2.46 0.28
H -0.30 1.17 2.31
H -0.13 -2.78 3.16
H 1.86 0.48 2.89
H 2.30 -0.61 0.05
H -0.90 -1.72 0.06
H -1.34 -1.49 -2.34

Rotational constants (GHz): 0.870, 0.380, 0.318

## Cc1ccc([C@H]2C(=O)NC(=O)[C@H]2CF)cc1, C12H12FNO2

28
Cc1ccc([C@H]2C(=O)NC(=O)[C@H]2CF)cc1
C 3.73 1.58 -1.57
C 2.36 1.11 -1.18
C 1.31 2.01 -1.01
C 0.04 1.57 -0.69
C -0.23 0.21 -0.52
C -1.61 -0.21 -0.10
C -2.06 -1.60 -0.55
O -1.82 -2.16 -1.59
N -2.88 -2.10 0.45
C -2.90 -1.34 1.61
O -3.55 -1.59 2.59
C -1.91 -0.20 1.41
C -0.71 -0.45 2.30
F -0.19 -1.70 2.02
C 0.81 -0.70 -0.69
C 2.09 -0.25 -1.02
H 4.50 0.90 -1.20
H 3.83 1.63 -2.65
H 3.93 2.57 -1.17
H 1.50 3.07 -1.14
H -0.76 2.29 -0.57
H -2.33 0.47 -0.58
H -3.36 -2.97 0.36
H -2.38 0.73 1.74
H -1.01 -0.45 3.35
H 0.07 0.29 2.13
H 0.63 -1.76 -0.57
H 2.88 -0.97 -1.15

Rotational constants (GHz): 1.173, 0.324, 0.304